**Bond dissociation enthalpies of O=[N+]([O-])c1cccc(NO)c1, computed (gas phase, 298.15 K, ±2 kJ/mol)**

| bond | radicals formed | bond dissociation enthalpy (kJ/mol) |
| --- | --- | --- |
| C-H | O=[N+]([O-])c1[c]ccc(NO)c1 + hydrogen atom, [H] | 487.0 |
| C-H | O=[N+]([O-])c1[c]c(NO)ccc1 + hydrogen atom, [H] | 486.4 |
| C-H | O=[N+]([O-])c1cc[c]c(NO)c1 + hydrogen atom, [H] | 476.7 |
| C-H | O=[N+]([O-])c1c[c]cc(NO)c1 + hydrogen atom, [H] | 474.1 |
| C-N | O=[N+]([O-])c1c[c]ccc1 + [NH]O | 357.0 |
| N-H | O=[N+]([O-])c1cccc([N]O)c1 + hydrogen atom, [H] | 314.4 |
| C-N | O=[N+][O-] + ONc1c[c]ccc1 | 307.9 |
| O-H | [O]Nc1cccc([N+](=O)[O-])c1 + hydrogen atom, [H] | 303.6 |
| N-O | [NH]c1cccc([N+](=O)[O-])c1 + hydroxyl radical, [OH] | 216.2 |